**Isomers of C4H5ClF3NO (computed, gas phase, 298.15 K, from a machine-learned potential, ±0.8 kJ/mol)**

| isomer | enthalpy above the lowest of these (kJ/mol) |
| --- | --- |
| C/N=C(\Cl)COC(F)(F)F | 0 |
| C/N=C(/Cl)COC(F)(F)F | 25 |